## Conformers, calculated (isolated molecules, atoms numbered as in the SMILES, hydrogens last, ±0.4 kJ/mol)

### CO[C@]12[C@@H](/C=N/O)NCN[C@H](F)[C@@H]1CCN2C(F)(F)F

conformer,shape,energy above the lowest (kJ/mol)
1,C1-O2-C3-C4 -162°; C3-C4-C5-N6 5°; C5-N6-O7-H26 178°; C15-N16-C17-F18 -166°,0.0
2,C1-O2-C3-C4 -173°; C3-C4-C5-N6 8°; C5-N6-O7-H26 177°; C15-N16-C17-F18 173°,1.7
3,C1-O2-C3-C4 -167°; C3-C4-C5-N6 -130°; C5-N6-O7-H26 -177°; C15-N16-C17-F18 -178°,2.4
4,C1-O2-C3-C4 -166°; C3-C4-C5-N6 125°; C5-N6-O7-H26 -177°; C15-N16-C17-F18 70°,3.2
5,C1-O2-C3-C4 -40°; C3-C4-C5-N6 134°; C5-N6-O7-H26 -180°; C15-N16-C17-F18 -179°,8.7

### CC(=O)NC[C@H](N=O)c1ccccc1

conformer,shape,energy above the lowest (kJ/mol)
1,C1-C2-N4-C5 176°; C2-N4-C5-C6 -76°; N4-C5-C6-N7 -65°; C5-C6-N7-O8 -9°; C5-C6-C9-C10 72°,0.0
2,C1-C2-N4-C5 177°; C2-N4-C5-C6 -75°; N4-C5-C6-N7 -64°; C5-C6-N7-O8 -10°; C5-C6-C9-C10 -109°,1.0
3,C1-C2-N4-C5 -172°; C2-N4-C5-C6 71°; N4-C5-C6-N7 170°; C5-C6-N7-O8 111°; C5-C6-C9-C10 -113°,4.3
4,C1-C2-N4-C5 -177°; C2-N4-C5-C6 99°; N4-C5-C6-N7 72°; C5-C6-N7-O8 -10°; C5-C6-C9-C10 -92°,5.2
5,C1-C2-N4-C5 -171°; C2-N4-C5-C6 101°; N4-C5-C6-N7 66°; C5-C6-N7-O8 115°; C5-C6-C9-C10 -97°,7.9